Calculated bonds broken and formed (isolated molecules, 298.15 K, bond dissociation enthalpies in kcal/mol, from a machine-learned potential, ±0.5 kcal/mol):

CCC(C)(C)[N+](=O)[O-] + hydrogen sulfide (S) -> CCC(C)(C)S + O=[NH+][O-]; broken C-N in CCC(C)(C)[N+](=O)[O-] 62.9, S-H in hydrogen sulfide (S) 90.9; formed C-S in CCC(C)(C)S 73.1, N-H in O=[NH+][O-] 70.4; ΔH 153.8 - 143.5 = 10.3 kcal/mol

C=CC1CCCC(C)O1 + hydrogen peroxide (OO) -> C=CC1CCCC(O)O1 + methanol (CO); broken C-C in C=CC1CCCC(C)O1 89.0, O-O in hydrogen peroxide (OO) 50.1; formed C-O in C=CC1CCCC(O)O1 99.8, C-O in methanol (CO) 91.8; ΔH 139.1 - 191.6 = -52.5 kcal/mol